**(BeO)16 clusters by shape (±0.017 eV), computed**

shape,neighbours per atom,length × width × height (Å),energy above the lowest of the shapes tried (eV)
stack of 4 rings of 8 atoms,3.5,5.1 × 4.2 × 4.2,7.42
hollow cage,3.0,5.4 × 5.0 × 5.0,0.00

Lowest (Å):
32
Be16O16
O       0.225     -0.232      2.924
Be     -1.238     -0.096      2.408
Be      0.265      1.233      2.401
O      -1.266      1.449      2.216
Be      1.118     -1.248      2.198
O      -1.978     -1.124      1.520
Be     -1.032     -2.264      1.073
O       0.436     -2.461      1.552
O       1.372      1.837      1.504
O       2.403     -0.723      1.543
Be      2.384      0.756      1.057
Be     -1.727      1.964      0.846
Be      0.769      2.580      0.289
O      -0.747      2.834      0.046
Be     -2.648     -0.440      0.306
O      -2.715      1.095      0.055
O      -0.865     -2.780     -0.386
O      -2.525     -0.905     -1.175
Be     -1.366     -1.855     -1.504
Be      0.632     -2.639      0.018
Be      2.547     -0.947      0.009
O       1.732     -1.959     -0.831
O       2.868      0.519     -0.404
O       1.207      2.394     -1.193
Be      2.006      1.125     -1.521
Be     -0.338      2.309     -1.362
Be     -2.253      0.617     -1.352
O      -1.096      1.233     -2.174
O      -0.347     -1.395     -2.556
Be     -0.132      0.141     -2.696
Be      1.136     -1.292     -2.093
O       1.418      0.165     -2.565


**(NaF)9 clusters by shape (±1.7 kJ/mol)**

shape	neighbours per atom	length × width × height (Å)	energy above the lowest of the shapes tried (kJ/mol)
stack of 3 rings of 6 atoms	3.3	4.5 × 4.4 × 3.9	17
block of 2 × 3 × 3 atoms	3.7	4.5 × 4.5 × 2.3	0

Lowest (Å):
Na (0.10, 0.14, 0.11); F (-0.06, 0.02, 2.25); Na (0.11, 0.12, 4.39); F (-0.06, 2.28, 0.01); Na (-0.03, 2.27, 2.26); F (-0.05, 2.26, 4.51); Na (0.10, 4.42, 0.12); F (-0.06, 4.52, 2.27); Na (0.11, 4.41, 4.41); F (2.21, 0.11, 0.08); Na (2.27, 0.05, 2.25); F (2.22, 0.10, 4.41); Na (2.27, 2.28, 0.04); F (2.24, 2.27, 2.25); Na (2.27, 2.27, 4.47); F (2.21, 4.45, 0.09); Na (2.27, 4.50, 2.26); F (2.22, 4.43, 4.43)